# Bond strengths, computed (gas phase, 298.15 K, ±0.5 kcal/mol)

## C=COCc1cccs1

| bond | radicals formed | bond dissociation enthalpy (kcal/mol) |
| --- | --- | --- |
| C-O | vinyl radical ([CH]=C) + [O]Cc1cccs1 | 100.6 |
| C-O | C=C[O] + [CH2]c1cccs1 | 48.9 |
| C-C | [CH2]OC=C + [c]1cccs1 | 104.5 |
| C-H | [CH]=COCc1cccs1 + hydrogen atom ([H]) | 111.9 |
| C-H | C=[C]OCc1cccs1 + hydrogen atom ([H]) | 109.0 |
| C-H | C=CO[CH]c1cccs1 + hydrogen atom ([H]) | 83.8 |
| C-H | C=COCc1[c]ccs1 + hydrogen atom ([H]) | 114.9 |
| C-H | C=COCc1c[c]cs1 + hydrogen atom ([H]) | 115.3 |
| C-H | C=COCc1cc[c]s1 + hydrogen atom ([H]) | 117.7 |

## CC#CC=COCc1ccc(Cl)cc1

| bond | radicals formed | bond dissociation enthalpy (kcal/mol) |
| --- | --- | --- |
| C-C | methyl radical ([CH3]) + [C]#CC=COCc1ccc(Cl)cc1 | 118.2 |
| C-C | [C]#CC + [CH]=COCc1ccc(Cl)cc1 | 138.7 |
| C-O | [CH]=CC#CC + [O]Cc1ccc(Cl)cc1 | 102.4 |
| C-O | CC#CC=C[O] + [CH2]c1ccc(Cl)cc1 | 43.8 |
| C-C | [CH2]OC=CC#CC + Clc1cc[c]cc1 | 101.2 |
| C-Cl | CC#CC=COCc1cc[c]cc1 + chlorine atom ([Cl]) | 97.0 |
| C-H | [CH2]C#CC=COCc1ccc(Cl)cc1 + hydrogen atom ([H]) | 87.3 |
| C-H | CC#C[C]=COCc1ccc(Cl)cc1 + hydrogen atom ([H]) | 101.0 |
| C-H | CC#CC=[C]OCc1ccc(Cl)cc1 + hydrogen atom ([H]) | 109.7 |
| C-H | CC#CC=CO[CH]c1ccc(Cl)cc1 + hydrogen atom ([H]) | 84.7 |
| C-H | CC#CC=COCc1[c]cc(Cl)cc1 + hydrogen atom ([H]) | 112.8 |
| C-H | CC#CC=COCc1c[c]c(Cl)cc1 + hydrogen atom ([H]) | 114.4 |

## CC#CC=COCc1ccccc1

| bond | radicals formed | bond dissociation enthalpy (kcal/mol) |
| --- | --- | --- |
| C-C | methyl radical ([CH3]) + [C]#CC=COCc1ccccc1 | 117.7 |
| C-C | [C]#CC + [CH]=COCc1ccccc1 | 138.9 |
| C-O | [CH]=CC#CC + [O]Cc1ccccc1 | 102.4 |
| C-O | CC#CC=C[O] + benzyl radical ([CH2]c1ccccc1) | 44.2 |
| C-C | [CH2]OC=CC#CC + phenyl radical ([c]1ccccc1) | 100.6 |
| C-H | [CH2]C#CC=COCc1ccccc1 + hydrogen atom ([H]) | 87.3 |
| C-H | CC#C[C]=COCc1ccccc1 + hydrogen atom ([H]) | 101.3 |
| C-H | CC#CC=[C]OCc1ccccc1 + hydrogen atom ([H]) | 109.8 |
| C-H | CC#CC=CO[CH]c1ccccc1 + hydrogen atom ([H]) | 85.1 |
| C-H | CC#CC=COCc1[c]cccc1 + hydrogen atom ([H]) | 112.6 |
| C-H | CC#CC=COCc1c[c]ccc1 + hydrogen atom ([H]) | 112.6 |
| C-H | CC#CC=COCc1cc[c]cc1 + hydrogen atom ([H]) | 112.9 |

## CC#CCOC=CCc1ccccc1

| bond | radicals formed | bond dissociation enthalpy (kcal/mol) |
| --- | --- | --- |
| C-C | methyl radical ([CH3]) + [C]#CCOC=CCc1ccccc1 | 126.6 |
| C-C | [C]#CC + [CH2]OC=CCc1ccccc1 | 120.7 |
| C-O | [CH2]C#CC + [O]C=CCc1ccccc1 | 48.6 |
| C-O | CC#CC[O] + [CH]=CCc1ccccc1 | 101.5 |
| C-C | [CH]=COCC#CC + benzyl radical ([CH2]c1ccccc1) | 90.2 |
| C-C | [CH2]C=COCC#CC + phenyl radical ([c]1ccccc1) | 87.9 |
| C-H | [CH2]C#CCOC=CCc1ccccc1 + hydrogen atom ([H]) | 91.4 |
| C-H | CC#C[CH]OC=CCc1ccccc1 + hydrogen atom ([H]) | 86.3 |
| C-H | CC#CCO[C]=CCc1ccccc1 + hydrogen atom ([H]) | 108.9 |
| C-H | CC#CCOC=[C]Cc1ccccc1 + hydrogen atom ([H]) | 109.6 |
| C-H | CC#CCOC=C[CH]c1ccccc1 + hydrogen atom ([H]) | 78.4 |
| C-H | CC#CCOC=CCc1[c]cccc1 + hydrogen atom ([H]) | 112.4 |
| C-H | CC#CCOC=CCc1c[c]ccc1 + hydrogen atom ([H]) | 112.4 |
| C-H | CC#CCOC=CCc1cc[c]cc1 + hydrogen atom ([H]) | 112.8 |

## CC#CCOC=CN

| bond | radicals formed | bond dissociation enthalpy (kcal/mol) |
| --- | --- | --- |
| C-C | methyl radical ([CH3]) + [C]#CCOC=CN | 125.6 |
| C-C | [C]#CC + [CH2]OC=CN | 118.9 |
| C-O | [CH2]C#CC + NC=C[O] | 35.1 |
| C-O | CC#CC[O] + [CH]=CN | 99.7 |
| C-N | [CH]=COCC#CC + amino radical ([NH2]) | 100.9 |
| C-H | [CH2]C#CCOC=CN + hydrogen atom ([H]) | 91.0 |
| C-H | CC#C[CH]OC=CN + hydrogen atom ([H]) | 84.4 |
| C-H | CC#CCO[C]=CN + hydrogen atom ([H]) | 111.4 |
| C-H | CC#CCOC=[C]N + hydrogen atom ([H]) | 106.4 |
| N-H | CC#CCOC=C[NH] + hydrogen atom ([H]) | 83.8 |

## CC(=O)C=COCN

| bond | radicals formed | bond dissociation enthalpy (kcal/mol) |
| --- | --- | --- |
| C-C | methyl radical ([CH3]) + NCOC=C[C]=O | 82.8 |
| C-C | acetyl radical (C[C]=O) + [CH]=COCN | 100.3 |
| C-O | [CH]=CC(C)=O + NC[O] | 102.2 |
| C-O | CC(=O)C=C[O] + [CH2]N | 65.1 |
| C-N | [CH2]OC=CC(C)=O + amino radical ([NH2]) | 90.8 |
| C-H | [CH2]C(=O)C=COCN + hydrogen atom ([H]) | 97.3 |
| C-H | CC(=O)[C]=COCN + hydrogen atom ([H]) | 111.6 |
| C-H | CC(=O)C=[C]OCN + hydrogen atom ([H]) | 108.0 |
| C-H | CC(=O)C=CO[CH]N + hydrogen atom ([H]) | 96.2 |
| N-H | CC(=O)C=COC[NH] + hydrogen atom ([H]) | 103.4 |